Bonds broken and formed, computed (gas phase, 298.15 K, bond dissociation enthalpies in kJ/mol, machine-learned potential, ±2 kJ/mol)

NCC(=O)CC(=O)B(O)O + [H][H] → CC(=O)B(O)O + NCC=O
Broken: C-C in NCC(=O)CC(=O)B(O)O 315, H-H in [H][H] 435
Formed: C-H in CC(=O)B(O)O 394, C-H in NCC=O 372
ΔH = 750 - 766 = -16 kJ/mol

NCC(=O)CC(N)=O + C → CN + CC(=O)CC(N)=O
Broken: N-C in NCC(=O)CC(N)=O 337, C-H in C 438
Formed: N-C in CN 352, C-H in CC(=O)CC(N)=O 403
ΔH = 775 - 755 = 20 kJ/mol